## Calculated deprotonation enthalpies (gas phase, 298.15 K, machine-learned potential, ±1.8 kJ/mol)

### O=C(S)CF

ion formed: atom; deprotonation enthalpy (kJ/mol)
O=C([S-])CF: S; 1377
O=C(S)[CH-]F: C; 1493

### O=C(CCO)OCO

O=C([CH-]CO)OCO: C; 1480
O=C(CC[O-])OCO: O; 1534

### C#CCC(C)N

[C-]#CCC(C)N: C; 1577
C#CCC(C)[NH-]: N; 1633